Conformers, computed (isolated molecules, atoms numbered as in the SMILES, hydrogens last, machine-learned potential, ±0.1 kcal/mol)

**CC[C@@H]1COCCC[C@H]1CCN**

conformer: shape | energy above the lowest (kcal/mol)
- 1: C1-C2-C3-C4 -160°; C8-C9-C10-C11 -157°; C9-C10-C11-N12 65°; C10-C11-N12-H32 -175° | 0.00
- 2: C1-C2-C3-C4 -74°; C8-C9-C10-C11 -76°; C9-C10-C11-N12 -68°; C10-C11-N12-H32 -57° | 0.05
- 3: C1-C2-C3-C4 -73°; C8-C9-C10-C11 -76°; C9-C10-C11-N12 176°; C10-C11-N12-H32 -179° | 0.09
- 4: C1-C2-C3-C4 -70°; C8-C9-C10-C11 56°; C9-C10-C11-N12 175°; C10-C11-N12-H32 63° | 0.80
- 5: C1-C2-C3-C4 -160°; C8-C9-C10-C11 -56°; C9-C10-C11-N12 -174°; C10-C11-N12-H32 -61° | 1.02

**CCCCCc1ccccc1**

- 1: C1-C2-C3-C4 -180°; C2-C3-C4-C5 180°; C3-C4-C5-C6 64°; C4-C5-C6-C7 74° | 0.00
- 2: C1-C2-C3-C4 178°; C2-C3-C4-C5 -178°; C3-C4-C5-C6 179°; C4-C5-C6-C7 -84° | 0.06
- 3: C1-C2-C3-C4 -174°; C2-C3-C4-C5 -64°; C3-C4-C5-C6 -61°; C4-C5-C6-C7 107° | 0.31
- 4: C1-C2-C3-C4 -64°; C2-C3-C4-C5 -176°; C3-C4-C5-C6 180°; C4-C5-C6-C7 89° | 0.60
- 5: C1-C2-C3-C4 176°; C2-C3-C4-C5 65°; C3-C4-C5-C6 176°; C4-C5-C6-C7 87° | 0.61

**C1CC[C@@]23CSS[C@@H]2CCS[C@H]3C1**

- 1: C5 on C4 equatorial; C8 on C4 axial; S11 on C12 equatorial; C3 on C4 equatorial; C5 on C4 axial; S7 on C8 equatorial; C13 on C12 axial | 0.00
- 2: differs in other angles | 1.75
- 3: differs in other angles | 4.60
- 4: differs in other angles | 7.41